Distorted molecules, calculated positions (Å), displacements from the relaxed shape (Å), forces (eV/Å, ±0.009) and work on the way back, half of force times distance (eV). Atoms in the order of the SMILES, hydrogens last

OB(O)[C@H]1CC[C@@H](c2ccccc2)CC1:

32
positions, displacements, forces, work
O -1.836 -0.586 -3.246 0.001 -0.012 -0.025 -1.075 -1.050 3.873 0.043
B -2.141 0.363 -2.285 -0.030 -0.076 0.057 1.085 3.096 -4.236 0.255
O -2.054 1.789 -2.733 0.013 0.027 -0.040 -0.240 -2.251 0.696 0.046
C -2.546 0.072 -0.855 0.002 0.002 0.016 -1.308 -0.027 -0.141 0.002
C -2.047 -1.274 -0.405 -0.009 0.027 0.008 1.217 0.209 0.890 -0.001
C -0.499 -1.243 -0.223 0.033 0.038 -0.048 -2.965 -1.970 5.215 0.212
C -0.122 -0.209 0.863 0.014 -0.004 0.024 0.828 -0.749 -1.348 0.009
C 1.375 -0.191 1.094 0.026 -0.003 -0.006 -0.128 -0.378 0.786 0.003
C 1.910 -0.450 2.366 0.059 -0.021 -0.012 -4.413 0.023 -0.329 0.128
C 3.188 -0.474 2.641 -0.032 -0.059 0.013 5.405 0.341 -0.420 0.099
C 4.135 -0.256 1.609 0.022 -0.097 0.014 -0.618 1.558 -1.569 0.093
C 3.639 0.114 0.290 0.013 0.030 -0.024 0.564 -1.701 3.012 0.058
C 2.271 0.048 0.075 0.012 -0.020 0.004 -0.437 0.622 -1.619 0.012
C -0.628 1.100 0.419 0.025 -0.064 0.033 0.297 3.420 -1.497 0.130
C -2.096 1.189 0.081 0.064 0.046 -0.072 -2.357 -1.481 2.685 0.206
H -1.606 -0.344 -4.092 0.015 -0.049 0.020 0.658 1.141 -2.542 0.048
H -1.881 1.961 -3.677 -0.034 0.026 -0.067 -0.135 -0.547 0.880 0.034
H -3.678 -0.003 -0.919 -0.033 -0.030 -0.005 0.975 0.406 0.244 0.023
H -2.266 -2.027 -1.119 0.020 0.037 0.032 -0.393 -0.683 -0.697 0.028
H -2.525 -1.567 0.547 0.014 0.011 0.027 0.268 0.129 -0.247 0.001
H -0.236 -2.257 0.153 -0.049 -0.001 -0.021 0.118 0.569 -0.248 0.001
H -0.006 -1.111 -1.072 0.012 -0.022 0.050 2.018 0.883 -3.770 0.092
H -0.641 -0.394 1.768 -0.007 0.051 -0.018 -0.327 -0.829 1.091 0.030
H 1.221 -0.622 3.173 0.061 0.009 -0.014 -0.358 -0.011 0.179 0.012
H 3.620 -0.563 3.625 0.034 0.042 -0.002 -0.419 -0.332 0.273 0.014
H 5.214 -0.141 1.826 0.036 0.007 0.042 -0.801 -0.357 -0.140 0.019
H 4.342 0.282 -0.483 0.029 -0.003 0.014 0.390 0.295 -0.691 0.000
H 1.855 0.236 -0.938 -0.040 -0.023 -0.008 0.486 -0.048 0.709 0.012
H -0.365 1.917 1.124 0.025 -0.002 -0.005 -0.127 -0.511 -0.208 0.001
H -0.144 1.393 -0.523 0.003 -0.057 0.020 0.471 -0.045 0.109 -0.003
H -2.628 0.934 1.044 0.032 0.001 -0.059 0.333 0.130 -0.420 -0.018
H -2.588 2.141 -0.132 -0.090 0.016 0.047 0.988 0.150 -0.519 0.055

Sum of the work: 1.644 eV. Energy above the relaxed shape: 1.642 eV

CC(=O)O[C@@H](C=O)CC1CCC1:

26
positions, displacements, forces, work
C -3.364 0.727 0.989 -0.021 0.216 -0.052 0.334 -8.910 -0.918 0.942
C -2.334 1.128 0.174 -0.005 -0.094 -0.027 -6.158 8.142 -3.661 0.318
O -2.511 2.110 -0.533 0.045 0.042 0.090 -1.945 0.799 -2.844 0.155
O -1.214 0.931 0.458 -0.133 0.147 -0.030 12.266 -5.820 3.218 1.292
C -0.075 1.537 -0.232 -0.042 0.052 -0.067 0.828 -1.455 3.472 0.172
C 0.113 2.835 0.397 -0.023 -0.029 -0.039 -1.246 3.041 1.481 0.059
O -0.521 3.230 1.376 -0.069 -0.023 -0.035 1.224 -0.746 -1.277 0.011
C 1.315 0.745 0.016 0.071 0.067 0.015 -3.617 -2.725 -0.262 0.222
C 1.142 -0.691 -0.666 -0.071 -0.039 0.054 3.082 1.312 -2.070 0.191
C 2.489 -1.643 -0.570 0.059 -0.051 -0.008 -6.683 -0.503 3.765 0.199
C 1.420 -2.936 -0.585 -0.031 -0.150 -0.009 -0.508 7.516 -6.159 0.528
C 0.244 -1.862 -0.167 -0.083 -0.061 0.019 0.698 -0.047 -5.745 0.082
H -4.345 0.802 0.840 -0.005 0.039 0.142 -3.495 0.987 -1.874 0.105
H -3.174 -0.639 0.961 0.006 -0.076 -0.032 -0.836 3.329 0.034 0.130
H -3.260 0.762 1.957 -0.043 -0.061 -0.119 1.493 0.980 5.206 0.372
H -0.221 1.634 -1.247 0.052 0.022 -0.022 -0.598 0.006 -2.172 -0.008
H 0.816 3.547 -0.103 -0.065 0.052 -0.023 -0.016 -0.544 0.201 0.016
H 2.014 1.366 -0.503 -0.064 0.089 -0.127 0.880 -0.056 -0.009 0.030
H 1.536 0.438 1.042 0.118 -0.080 -0.027 -0.002 1.296 0.210 0.055
H 1.060 -0.335 -1.766 0.051 0.158 0.016 -0.460 -1.477 1.320 0.118
H 2.901 -1.487 0.414 0.022 -0.020 -0.011 0.454 -0.136 0.216 -0.005
H 3.106 -1.508 -1.319 -0.105 0.042 -0.002 3.250 0.268 -3.537 0.161
H 1.654 -3.646 0.013 -0.001 -0.028 -0.080 1.205 -4.826 3.824 0.086
H 1.467 -3.222 -1.738 0.155 -0.055 -0.152 -0.787 0.225 2.602 0.265
H 0.211 -1.766 0.840 -0.009 -0.038 -0.055 -0.873 -0.141 3.120 0.079
H -0.740 -1.855 -0.798 -0.083 0.082 -0.167 1.510 -0.513 1.856 0.239

Sum of the work: 5.812 eV. Energy above the relaxed shape: 5.970 eV

CC(=O)O/C=C/C=C\C=C/c1ccccc1:

30
positions, displacements, forces, work
C -1.277 -4.235 5.151 0.022 0.012 0.021 -1.533 -1.225 -1.505 0.040
C -0.556 -3.000 4.817 -0.020 0.003 0.014 0.456 0.576 -1.258 0.013
O 0.080 -2.312 5.551 -0.014 0.020 -0.021 0.298 0.286 0.779 0.007
O -0.675 -2.700 3.469 -0.015 0.013 -0.006 -0.104 -0.408 0.144 0.002
C 0.010 -1.589 2.998 0.034 -0.009 -0.021 -0.163 -0.862 2.964 0.030
C -0.073 -1.264 1.744 0.043 -0.013 0.016 -0.854 0.193 -2.254 0.038
C 0.526 -0.073 1.225 -0.011 -0.003 0.016 0.383 0.750 -2.002 0.019
C 0.511 0.341 -0.096 -0.020 -0.002 -0.018 -0.172 -1.018 1.297 0.009
C -0.087 -0.394 -1.218 -0.012 -0.022 -0.035 1.191 1.946 2.873 0.079
C -0.221 0.126 -2.406 -0.007 0.040 0.038 -1.089 -1.630 -3.470 0.095
C 0.105 1.441 -2.894 -0.009 0.014 0.052 0.754 0.461 -2.718 0.071
C -0.189 2.604 -2.196 -0.053 0.016 0.012 1.220 0.179 -1.047 0.037
C 0.197 3.849 -2.711 0.009 0.011 0.009 -0.283 -0.098 -0.572 0.004
C 0.758 3.960 -3.996 -0.007 0.007 -0.016 -0.386 -0.648 1.121 0.010
C 0.996 2.806 -4.749 -0.002 -0.001 -0.014 -0.310 -0.560 0.334 0.002
C 0.669 1.542 -4.256 0.002 -0.017 -0.030 -0.893 1.698 2.815 0.058
H -1.012 -5.077 4.464 -0.011 -0.026 0.004 -0.018 0.826 0.491 0.010
H -1.144 -4.552 6.154 -0.032 -0.029 -0.007 0.338 0.010 0.862 0.009
H -2.368 -4.081 4.981 -0.006 -0.014 0.002 0.728 0.015 0.109 0.002
H 0.523 -1.064 3.795 0.002 -0.041 0.029 0.107 0.124 -0.340 0.007
H -0.701 -1.870 1.086 -0.003 0.013 0.014 0.285 0.089 0.213 -0.002
H 1.066 0.549 1.916 -0.006 0.015 -0.017 0.117 0.130 0.241 0.001
H 1.043 1.241 -0.341 -0.011 -0.020 -0.028 0.066 0.283 0.029 0.004
H -0.390 -1.351 -0.998 0.004 0.038 -0.001 -0.684 -2.104 0.106 0.041
H -0.597 -0.607 -3.199 -0.011 0.002 -0.010 0.471 1.174 0.960 0.006
H -0.640 2.493 -1.252 -0.026 -0.018 -0.011 -0.519 0.191 0.962 0.000
H -0.022 4.736 -2.134 -0.005 0.011 0.003 0.066 0.058 -0.067 0.000
H 0.977 4.931 -4.382 -0.041 0.005 -0.006 0.203 0.355 -0.224 0.003
H 1.418 2.882 -5.731 -0.017 -0.006 -0.011 0.121 0.097 -0.336 -0.001
H 0.814 0.671 -4.830 -0.034 0.001 -0.015 0.202 -0.884 -0.502 0.000

Sum of the work: 0.594 eV. Energy above the relaxed shape: 0.607 eV

C[S@@](=O)[C@@H]1CC[C@H]([C@@H]2CO2)C1:

25
positions, displacements, forces, work
C -3.220 0.914 -0.808 -0.001 0.006 -0.001 0.577 -0.997 1.131 0.004
S -1.605 0.635 -1.525 0.004 0.008 0.027 -0.221 -1.030 -0.735 0.014
O -0.773 1.817 -1.269 0.024 -0.018 -0.019 0.352 0.911 0.310 0.007
C -1.030 -0.656 -0.394 0.024 0.026 0.029 -2.230 -1.792 -1.428 0.071
C -0.946 -0.233 1.032 0.013 -0.015 -0.006 -1.496 1.070 1.357 0.022
C 0.292 -0.860 1.546 -0.039 -0.006 -0.012 2.393 2.249 0.731 0.058
C 1.274 -0.784 0.372 -0.006 0.006 0.014 0.303 -0.379 -0.674 0.007
C 1.890 0.586 0.203 0.005 0.007 -0.009 0.645 -0.688 0.319 0.002
C 3.276 0.780 -0.265 0.021 0.036 0.000 -0.991 -1.828 0.909 0.043
O 2.946 0.853 1.134 -0.002 -0.021 0.007 0.057 0.409 -0.178 0.005
C 0.347 -1.132 -0.828 -0.022 0.005 0.001 0.936 -0.869 0.693 0.012
H -3.668 1.668 -1.385 0.012 -0.052 -0.020 -0.531 1.144 -0.578 0.027
H -3.828 0.004 -0.909 -0.006 -0.002 -0.017 0.300 0.192 0.226 0.003
H -3.056 1.221 0.239 0.030 0.020 0.008 -0.390 -0.104 -0.453 0.009
H -1.811 -1.506 -0.556 -0.036 -0.016 0.001 1.220 1.350 0.304 0.033
H -0.868 0.868 1.113 0.000 -0.003 0.053 0.019 -0.375 -0.196 0.005
H -1.838 -0.516 1.630 -0.002 -0.019 0.011 0.468 0.133 -0.447 0.004
H 0.738 -0.359 2.440 0.003 -0.011 0.007 -0.494 -0.263 -0.580 0.001
H 0.168 -1.850 1.795 0.016 0.048 -0.028 -0.489 -2.391 0.543 0.069
H 2.097 -1.515 0.471 -0.001 -0.011 0.012 -0.355 0.320 0.000 0.002
H 1.203 1.383 0.048 0.009 -0.016 0.000 -0.454 0.686 -0.047 0.008
H 3.566 1.670 -0.733 0.020 0.006 0.023 0.338 1.161 -0.478 -0.001
H 3.819 -0.123 -0.516 -0.015 0.013 0.004 0.179 0.098 -0.124 0.001
H 0.384 -2.227 -1.003 0.013 -0.013 -0.008 -0.238 0.651 0.116 0.006
H 0.708 -0.660 -1.717 0.002 0.006 0.038 0.101 0.343 -0.722 0.013

Sum of the work: 0.423 eV. Energy above the relaxed shape: 0.420 eV